Geometry and vibrations (calculated, gas phase, Å, at the energy minimum)

CC(=O)C[C@@H]1C[C@@H]1/C=C\N, C8H13NO

Vibrational wavenumbers, cm⁻¹: 32, 64, 103, 119, 126, 180, 217, 307, 310, 356, 398, 436, 464, 568, 614, 652, 697, 741, 814, 821, 832, 860, 876, 951, 957, 999, 1025, 1053, 1070, 1078, 1129, 1141, 1163, 1197, 1215, 1233, 1265, 1322, 1342, 1360, 1396, 1433, 1454, 1461, 1475, 1486, 1504, 1668, 1706, 1769, 3023, 3044, 3074, 3114, 3133, 3134, 3162, 3174, 3177, 3195, 3228, 3543, 3659
Zero-point energy: 124.5 kcal/mol
Entropy at 298.15 K (vibrations below 60 cm^-1 counted as 60): 432.6 J/(mol K)
Rotational constants (GHz): 1.543, 1.201, 0.836

23
CC(=O)C[C@@H]1C[C@@H]1/C=C\N C8H13NO
C -0.107 1.014 1.395
C 1.150 0.425 -0.800
H 1.436 -1.224 -3.009
H 0.714 -2.230 -1.765
H 1.914 0.850 -1.459
C 1.245 1.668 1.475
H -1.512 -2.121 1.752
H -0.949 1.638 1.674
C 0.605 1.462 0.133
H 1.310 2.671 1.867
H 2.078 1.026 1.727
H 0.191 2.337 -0.347
O -1.030 0.255 -1.771
H -3.108 -1.228 0.368
H 0.505 -0.936 2.271
H -0.274 -1.714 -3.152
N -2.494 -0.548 0.781
H -2.260 0.173 0.113
H 1.643 -0.379 -0.249
C 0.092 -0.199 -1.687
C -0.271 -0.422 1.720
C -1.393 -1.097 1.425
C 0.513 -1.418 -2.465

CC(=O)C[C@@H]1C[C@H]1/C=C/N, C8H13NO

Vibrational wavenumbers, cm⁻¹: 31, 58, 76, 97, 134, 157, 185, 287, 320, 363, 367, 403, 447, 470, 570, 624, 657, 789, 815, 818, 833, 867, 934, 949, 980, 996, 1042, 1047, 1067, 1114, 1122, 1144, 1171, 1196, 1230, 1237, 1258, 1330, 1342, 1366, 1377, 1398, 1450, 1459, 1475, 1486, 1511, 1654, 1731, 1772, 3016, 3044, 3055, 3112, 3114, 3130, 3135, 3163, 3176, 3184, 3228, 3560, 3667
Zero-point energy: 124.1 kcal/mol
Entropy at 298.15 K (vibrations below 60 cm^-1 counted as 60): 443.9 J/(mol K)
Rotational constants (GHz): 2.017, 0.754, 0.582

23
CC(=O)C[C@@H]1C[C@H]1/C=C/N C8H13NO
H 0.945 1.047 -1.835
H 1.310 0.088 2.978
H 1.250 2.672 0.145
O -0.996 -1.338 -1.278
H 0.783 -0.705 -3.714
C -0.084 0.859 -1.512
H 0.046 -1.675 4.158
H 1.823 0.290 0.337
H -0.697 1.597 -2.040
C -0.279 -0.782 -3.478
H -0.641 -1.774 -3.730
C -0.500 -0.511 -2.012
H -0.955 -1.261 1.422
H -1.049 -2.601 3.319
H -1.202 0.800 0.361
N -0.674 -1.677 3.454
C 0.920 0.584 0.863
C 0.661 -0.131 2.135
C -0.213 1.002 -0.025
H 0.095 2.530 1.551
C -0.321 -1.029 2.269
H -0.796 -0.034 -4.079
C 0.574 2.048 0.712

CC(=O)C[C@@H]1C[C@H]1/C=C\N, C8H13NO

Vibrational wavenumbers, cm⁻¹: 42, 69, 99, 107, 140, 169, 253, 297, 304, 381, 417, 441, 472, 536, 606, 693, 719, 731, 783, 806, 832, 880, 933, 955, 966, 996, 1024, 1047, 1064, 1114, 1118, 1140, 1167, 1197, 1205, 1229, 1262, 1332, 1336, 1368, 1399, 1432, 1449, 1464, 1475, 1487, 1507, 1674, 1723, 1770, 3014, 3046, 3050, 3109, 3116, 3135, 3164, 3165, 3173, 3185, 3230, 3520, 3674
Zero-point energy: 124.6 kcal/mol
Entropy at 298.15 K (vibrations below 60 cm^-1 counted as 60): 432.0 J/(mol K)
Rotational constants (GHz): 2.035, 0.906, 0.669

23
CC(=O)C[C@@H]1C[C@H]1/C=C\N C8H13NO
H -1.109 -3.709 -0.936
C -0.267 -1.040 1.124
C -1.286 -0.199 1.857
H -0.976 -3.112 1.336
H 1.181 3.588 -1.152
C 1.037 1.507 -0.736
C -0.689 -2.365 0.607
H -0.258 -2.414 -2.622
H -2.288 -0.595 1.917
C 1.847 2.768 -0.881
O 1.124 0.606 -1.545
C -0.757 -2.716 -0.687
C 0.112 1.441 0.458
C -0.781 0.235 0.511
H 0.745 1.478 1.352
H -0.469 2.368 0.480
H 0.741 -0.979 1.523
H -0.960 0.367 2.719
N -0.492 -1.916 -1.782
H 2.319 3.035 0.064
H 2.597 2.642 -1.656
H 0.092 -1.105 -1.629
H -1.461 0.117 -0.322